**Conformers of C#CCCC(=O)O[C@@H](C)CS(C)(=O)=O, calculated (isolated molecules, atoms numbered as in the SMILES, hydrogens last, from a machine-learned potential, ±0.4 kJ/mol)**

conformer  shape                                                                                        relative energy (kJ/mol)
1          C2-C3-C4-C5 -177°; C3-C4-C5-O6 6°; C4-C5-O7-C8 172°; C5-O7-C8-C9 138°; O7-C8-C10-S11 63°     0.0
2          C2-C3-C4-C5 -55°; C3-C4-C5-O6 128°; C4-C5-O7-C8 176°; C5-O7-C8-C9 161°; O7-C8-C10-S11 151°   0.5
3          C2-C3-C4-C5 -180°; C3-C4-C5-O6 90°; C4-C5-O7-C8 178°; C5-O7-C8-C9 133°; O7-C8-C10-S11 66°    3.1
4          C2-C3-C4-C5 -178°; C3-C4-C5-O6 103°; C4-C5-O7-C8 179°; C5-O7-C8-C9 161°; O7-C8-C10-S11 153°  5.9